Computed proton affinities (isolated molecules, 298.15 K, ±2 kJ/mol)

**CP(C)NN(B(O)O)c1ccncc1**

ion formed	atom	proton affinity (kJ/mol)
CP(C)NN(B(O)O)c1cc[nH+]cc1	N	985
C[PH+](C)NN(B(O)O)c1ccncc1	P	957
CP(C)[NH2+]N(B(O)O)c1ccncc1	N	912
CP(C)N[NH+](B(O)O)c1ccncc1	N	862
CP(C)NN(B(O)[OH2+])c1ccncc1	O	753

**O=C(O)C1CCC1 (carboxycyclobutane)**

ion formed	atom	proton affinity (kJ/mol)
OC(=[OH+])C1CCC1	O	815

**Nc1cccc(NC(=O)CCc2ccccc2)c1**

ion formed	atom	proton affinity (kJ/mol)
Nc1cccc(NC(=[OH+])CCc2ccccc2)c1	O	931
[NH3+]c1cccc(NC(=O)CCc2ccccc2)c1	N	906

**CC(C)(C)C(C=O)C=CCc1ccccc1**

ion formed	atom	proton affinity (kJ/mol)
CC(C)(C)C(C=[OH+])C=CCc1ccccc1	O	865

**CC(O)=S**

ion formed	atom	proton affinity (kJ/mol)
CC(O)=[SH+]	S	817

**CC(=O)OC1CCCC1C(=O)O**

ion formed	atom	proton affinity (kJ/mol)
CC(=O)OC1CCCC1C(O)=[OH+]	O	889
CC(=[OH+])OC1CCCC1C(=O)O	O	865

**C#Cc1ccc2ccc(O)nc2c1**

ion formed	atom	proton affinity (kJ/mol)
C#Cc1ccc2ccc(O)[nH+]c2c1	N	931
C#Cc1ccc2ccc([OH2+])nc2c1	O	743

**C=CN1CCC(C(F)(F)F)C1**

ion formed	atom	proton affinity (kJ/mol)
C=C[NH+]1CCC(C(F)(F)F)C1	N	910